**Vibrations, calculated (isolated molecules, harmonic)**

CC(C)(C)c1cc2ccc([N+](=O)[O-])cc2o1, C12H13NO3

Frequencies (harmonic, cm-1): 40, 49, 69, 117, 135, 218, 220, 240, 259, 277, 284, 292, 317, 351, 384, 392, 413, 460, 508, 541, 562, 583, 637, 695, 711, 749, 763, 811, 815, 843, 851, 865, 909, 946, 951, 961, 969, 972, 978, 1051, 1055, 1083, 1118, 1145, 1197, 1243, 1247, 1262, 1269, 1322, 1341, 1381, 1400, 1401, 1404, 1430, 1467, 1486, 1495, 1496, 1508, 1509, 1510, 1527, 1584, 1627, 1652, 1659, 3035, 3035, 3039, 3112, 3114, 3115, 3119, 3126, 3129, 3204, 3239, 3245, 3268
Zero-point energy: 145.5 kcal/mol
Entropy at 298.15 K (vibrations below 60 cm^-1 counted as 60): 493.8 J/(mol K)
Rotational constants (GHz): 1.539, 0.253, 0.228

CC(C)(C)c1ccc2cc(C(=O)O)oc2c1, C13H14O3

Frequencies (harmonic, cm-1): 41, 58, 82, 110, 123, 205, 223, 254, 265, 269, 273, 327, 336, 360, 381, 386, 415, 462, 469, 519, 560, 569, 609, 635, 669, 700, 713, 763, 780, 828, 833, 856, 869, 888, 941, 946, 956, 962, 971, 976, 1048, 1054, 1096, 1110, 1154, 1188, 1220, 1241, 1246, 1258, 1284, 1320, 1339, 1376, 1401, 1402, 1417, 1431, 1456, 1488, 1491, 1495, 1510, 1514, 1522, 1533, 1610, 1634, 1669, 1796, 3030, 3030, 3034, 3105, 3106, 3110, 3112, 3117, 3119, 3186, 3203, 3228, 3270, 3776
Zero-point energy: 153.4 kcal/mol
Entropy at 298.15 K (vibrations below 60 cm^-1 counted as 60): 496.1 J/(mol K)
Rotational constants (GHz): 1.513, 0.247, 0.223